## Effects of one substituent (calculated, isolated molecules, 298.15 K, from a machine-learned potential, ±2 kJ/mol)

### Bond dissociation enthalpy

substituent: molecule | product | bond dissociation enthalpy (kJ/mol)
- 2-furyl: C=CCc1ccc(-c2ccco2)o1 | C=CCc1c[c]c(-c2ccco2)o1 + [H] | 504
- H: 2-allylfuran, C=CCc1ccco1 | C=CCc1c[c]co1 + [H] | 501
- propargyl: C#CCc1ccc(CC=C)o1 | C#CCc1[c]cc(CC=C)o1 + [H] | 504
- formyl: C=CCc1ccc(C=O)o1 | C=CCc1c[c]c(C=O)o1 + [H] | 503
- dimethylphosphino: C=CCc1ccc(P(C)C)o1 | C=CCc1c[c]c(P(C)C)o1 + [H] | 500
- allyl: C=CCc1ccc(CC=C)o1 | C=CCc1[c]cc(CC=C)o1 + [H] | 502
- hydroxymethyl: C=CCc1ccc(CO)o1 | C=CCc1c[c]c(CO)o1 + [H] | 502

- fluoro: CC(=O)CCC(=O)OC(C)CF | CC(=O)CCC(=O)O[CH]CF + [CH3] | 376
- 2-oxopropyl: CC(=O)CCC(=O)OC(C)CCC(C)=O | CC(=O)CC[CH]OC(=O)CCC(C)=O + [CH3] | 383
- benzyl: CC(=O)CCC(=O)OC(C)CCc1ccccc1 | CC(=O)CCC(=O)O[CH]CCc1ccccc1 + [CH3] | 377
- 2-thienyl: CC(=O)CCC(=O)OC(C)Cc1cccs1 | CC(=O)CCC(=O)O[CH]Cc1cccs1 + [CH3] | 384
- tert-butyl: CC(=O)CCC(=O)OC(C)CC(C)(C)C | CC(=O)CCC(=O)O[CH]CC(C)(C)C + [CH3] | 369
- hydroxymethyl: CC(=O)CCC(=O)OC(C)CCO | CC(=O)CCC(=O)O[CH]CCO + [CH3] | 382
- H: CC(=O)CCC(=O)OC(C)C | C[CH]OC(=O)CCC(C)=O + [CH3] | 376

### Proton affinity

substituent: molecule | product | proton affinity (kJ/mol)
- acetyl: CC(=O)C(O)C(=O)OCS(C)(=O)=O | CC(=O)C(O)C(=[OH+])OCS(C)(=O)=O | 818
- ethynyl: C#CC(O)C(=O)OCS(C)(=O)=O | C#CC(O)C(=[OH+])OCS(C)(=O)=O | 810
- chloro: CS(=O)(=O)COC(=O)C(O)Cl | CS(=O)(=O)COC(=[OH+])C(O)Cl | 785
- hydroxymethyl: CS(=O)(=O)COC(=O)C(O)CO | CS(=O)(=O)COC(=[OH+])C(O)CO | 823
- methyl: CC(O)C(=O)OCS(C)(=O)=O | CC(O)C(=[OH+])OCS(C)(=O)=O | 824
- cyano: CS(=O)(=O)COC(=O)C(O)C#N | CS(=O)(=O)COC(=[OH+])C(O)C#N | 766
- isopropyl: CC(C)C(O)C(=O)OCS(C)(=O)=O | CC(C)C(O)C(=[OH+])OCS(C)(=O)=O | 828
- ethyl: CCC(O)C(=O)OCS(C)(=O)=O | CCC(O)C(=[OH+])OCS(C)(=O)=O | 827
- benzyl: CS(=O)(=O)COC(=O)C(O)Cc1ccccc1 | CS(=O)(=O)COC(=[OH+])C(O)Cc1ccccc1 | 839
- dimethylamino: CN(C)C(O)C(=O)OCS(C)(=O)=O | CN(C)C(O)C(=[OH+])OCS(C)(=O)=O | 829
- trifluoromethyl: CS(=O)(=O)COC(=O)C(O)C(F)(F)F | CS(=O)(=O)COC(=[OH+])C(O)C(F)(F)F | 786
- methylthio: CSC(O)C(=O)OCS(C)(=O)=O | CSC(O)C(=[OH+])OCS(C)(=O)=O | 822
- carboxy: CS(=O)(=O)COC(=O)C(O)C(=O)O | CS(=O)(=O)COC(=[OH+])C(O)C(=O)O | 807
- fluoro: CS(=O)(=O)COC(=O)C(O)F | CS(=O)(=O)COC(=[OH+])C(O)F | 782
- tert-butyl: CC(C)(C)C(O)C(=O)OCS(C)(=O)=O | CC(C)(C)C(O)C(=[OH+])OCS(C)(=O)=O | 832
- cyclopropyl: CS(=O)(=O)COC(=O)C(O)C1CC1 | CS(=O)(=O)COC(=[OH+])C(O)C1CC1 | 833
- acetoxy: CC(=O)OC(O)C(=O)OCS(C)(=O)=O | CC(=O)OC(O)C(=[OH+])OCS(C)(=O)=O | 826
- methylsulfonyl: CS(=O)(=O)COC(=O)C(O)S(C)(=O)=O | CS(=O)(=O)COC(=[OH+])C(O)S(C)(=O)=O | 802
- bromo: CS(=O)(=O)COC(=O)C(O)Br | CS(=O)(=O)COC(=[OH+])C(O)Br | 790
- nitro: CS(=O)(=O)COC(=O)C(O)[N+](=O)[O-] | CS(=O)(=O)COC(=[OH+])C(O)[N+](=O)[O-] | 769
- hydroxy: CS(=O)(=O)COC(=O)C(O)O | CS(=O)(=O)COC(=[OH+])C(O)O | 807
- formyl: CS(=O)(=O)COC(=O)C(O)C=O | CS(=O)(=O)COC(=[OH+])C(O)C=O | 806
- methoxy: COC(O)C(=O)OCS(C)(=O)=O | COC(O)C(=[OH+])OCS(C)(=O)=O | 817
- H: CS(=O)(=O)COC(=O)CO | CS(=O)(=O)COC(=[OH+])CO | 815
- mercapto: CS(=O)(=O)COC(=O)C(O)S | CS(=O)(=O)COC(=[OH+])C(O)S | 810
- amino: CS(=O)(=O)COC(=O)C(N)O | CS(=O)(=O)COC(=[OH+])C(N)O | 826
- vinyl: C=CC(O)C(=O)OCS(C)(=O)=O | C=CC(O)C(=[OH+])OCS(C)(=O)=O | 825
- phenyl: CS(=O)(=O)COC(=O)C(O)c1ccccc1 | CS(=O)(=O)COC(=[OH+])C(O)c1ccccc1 | 832
- methoxycarbonyl: COC(=O)C(O)C(=O)OCS(C)(=O)=O | COC(=O)C(O)C(=[OH+])OCS(C)(=O)=O | 820